**Bonds broken and formed (calculated, gas phase, 298.15 K, bond dissociation enthalpies in kcal/mol, machine-learned potential, ±0.5 kcal/mol)**

O=C(O)CC#CCCO + hydrogen, [H][H] -> acetic acid, CC(=O)O + (2-hydroxyethyl)acetylene, C#CCCO; broken C-C in O=C(O)CC#CCCO 119.9, H-H in hydrogen, [H][H] 104.1; formed C-H in acetic acid, CC(=O)O 98.6, C-H in (2-hydroxyethyl)acetylene, C#CCCO 133.1; ΔH 224.0 - 231.7 = -7.7 kcal/mol